**Calculated conformers (isolated molecules, atoms numbered as in the SMILES, hydrogens last, machine-learned potential, ±0.004 eV)**

**C=C[C@@H](O/C=C\Oc1ccccc1)c1cccs1**

conformer,shape,relative energy (eV)
1,C1-C2-C3-O4 125°; C2-C3-O4-C5 -173°; C3-O4-C5-C6 13°; C5-C6-O7-C8 -132°; C6-O7-C8-C9 24°,0.000
2,C1-C2-C3-O4 8°; C2-C3-O4-C5 -168°; C3-O4-C5-C6 154°; C5-C6-O7-C8 -49°; C6-O7-C8-C9 -30°,0.056
3,C1-C2-C3-O4 0°; C2-C3-O4-C5 -175°; C3-O4-C5-C6 168°; C5-C6-O7-C8 143°; C6-O7-C8-C9 160°,0.056
4,C1-C2-C3-O4 -13°; C2-C3-O4-C5 -74°; C3-O4-C5-C6 -1°; C5-C6-O7-C8 133°; C6-O7-C8-C9 -20°,0.058
5,C1-C2-C3-O4 4°; C2-C3-O4-C5 -150°; C3-O4-C5-C6 -15°; C5-C6-O7-C8 131°; C6-O7-C8-C9 -19°,0.104

**C=C[C@@H](O/C=C\P(C)C)C(F)(F)F**

conformer,shape,relative energy (eV)
1,C1-C2-C3-O4 5°; C2-C3-O4-C5 -148°; C3-O4-C5-C6 -168°; C5-C6-P7-C8 61°; C2-C3-C10-F11 178°,0.000
2,C1-C2-C3-O4 6°; C2-C3-O4-C5 -138°; C3-O4-C5-C6 166°; C5-C6-P7-C8 172°; C2-C3-C10-F11 -61°,0.002
3,C1-C2-C3-O4 125°; C2-C3-O4-C5 -72°; C3-O4-C5-C6 -172°; C5-C6-P7-C8 59°; C2-C3-C10-F11 62°,0.027
4,C1-C2-C3-O4 130°; C2-C3-O4-C5 -149°; C3-O4-C5-C6 -168°; C5-C6-P7-C8 161°; C2-C3-C10-F11 63°,0.032
5,C1-C2-C3-O4 130°; C2-C3-O4-C5 -152°; C3-O4-C5-C6 -169°; C5-C6-P7-C8 -67°; C2-C3-C10-F11 -57°,0.046

**C=C[C@@H](O/C=C/P(C)C)[C@H]1CO1**

conformer,shape,relative energy (eV)
1,C1-C2-C3-O4 -2°; C2-C3-O4-C5 -82°; C3-O4-C5-C6 6°; C5-C6-P7-C8 -129°; C2-C3-C10-C11 -31°,0.000
2,C1-C2-C3-O4 -2°; C2-C3-O4-C5 -160°; C3-O4-C5-C6 -5°; C5-C6-P7-C8 -129°; C2-C3-C10-C11 75°,0.008
3,C1-C2-C3-O4 135°; C2-C3-O4-C5 -77°; C3-O4-C5-C6 1°; C5-C6-P7-C8 129°; C2-C3-C10-C11 88°,0.014
4,C1-C2-C3-O4 125°; C2-C3-O4-C5 -163°; C3-O4-C5-C6 -3°; C5-C6-P7-C8 130°; C2-C3-C10-C11 71°,0.021
5,C1-C2-C3-O4 137°; C2-C3-O4-C5 69°; C3-O4-C5-C6 2°; C5-C6-P7-C8 129°; C2-C3-C10-C11 0°,0.144

**C=C[C@@H](O/C=C\P(C)C)[C@H]1CO1**

conformer,shape,relative energy (eV)
1,C1-C2-C3-O4 1°; C2-C3-O4-C5 -165°; C3-O4-C5-C6 179°; C5-C6-P7-C8 168°; C2-C3-C10-C11 88°,0.000
2,C1-C2-C3-O4 -1°; C2-C3-O4-C5 -169°; C3-O4-C5-C6 -175°; C5-C6-P7-C8 65°; C2-C3-C10-C11 86°,0.001
3,C1-C2-C3-O4 124°; C2-C3-O4-C5 -63°; C3-O4-C5-C6 162°; C5-C6-P7-C8 -158°; C2-C3-C10-C11 -136°,0.019
4,C1-C2-C3-O4 125°; C2-C3-O4-C5 -170°; C3-O4-C5-C6 -176°; C5-C6-P7-C8 -165°; C2-C3-C10-C11 88°,0.030
5,C1-C2-C3-O4 124°; C2-C3-O4-C5 -69°; C3-O4-C5-C6 156°; C5-C6-P7-C8 68°; C2-C3-C10-C11 -137°,0.066